**Vibrations of O=C(/C=C(\O)Cc1ccccc1)CCCO, C13H16O3, computed (gas phase, harmonic)**

Frequencies (harmonic, cm-1): 8, 21, 27, 53, 98, 98, 156, 172, 211, 222, 255, 297, 329, 382, 398, 409, 472, 503, 525, 547, 555, 618, 630, 704, 722, 747, 767, 789, 818, 851, 857, 870, 920, 933, 942, 952, 966, 980, 987, 1006, 1020, 1050, 1051, 1076, 1101, 1108, 1158, 1171, 1184, 1200, 1200, 1205, 1226, 1275, 1300, 1325, 1340, 1346, 1365, 1383, 1402, 1417, 1436, 1475, 1479, 1484, 1491, 1501, 1517, 1533, 1635, 1635, 1654, 1680, 3018, 3038, 3058, 3066, 3090, 3103, 3113, 3125, 3168, 3178, 3189, 3193, 3198, 3209, 3220, 3764
Zero-point energy: 168.6 kcal/mol
Entropy at 298.15 K (vibrations below 60 cm^-1 counted as 60): 518.6 J/(mol K)
Rotational constants (GHz): 1.607, 0.197, 0.192